Computed geometry of FCCOCOCOC(F)(F)F, C5H8F4O3 (isolated molecules, Å, at the energy minimum)

Rotational constants (GHz): 3.071, 0.294, 0.292

20
FCCOCOCOC(F)(F)F
F 0.67 -3.02 2.04
C 0.15 -2.13 2.88
C -0.46 2.42 -2.42
F 0.70 3.11 -2.75
F -1.07 -2.58 3.21
C -0.13 1.03 -1.97
H 1.63 -0.57 -1.06
C 1.04 -0.10 -0.28
O 0.11 -0.89 2.37
H -0.96 2.98 -1.63
O 0.51 1.12 -0.70
H 1.65 0.12 0.59
F 0.89 -2.10 3.97
H -1.54 -1.36 1.22
O 0.04 -1.04 0.04
H -1.05 0.45 -1.90
H -1.09 2.39 -3.31
H 0.54 0.55 -2.69
C -0.67 -0.72 1.18
H -0.95 0.33 1.20